## Calculated bonds broken and formed (isolated molecules, 298.15 K, bond dissociation enthalpies in kcal/mol, ±0.5 kcal/mol)

COc1cscc1F + hydrogen bromide (Br) -> Fc1cscc1Br + methanol (CO)
Broken: C-O in COc1cscc1F 102.5, Br-H in hydrogen bromide (Br) 87.2
Formed: C-Br in Fc1cscc1Br 83.6, O-H in methanol (CO) 104.7
ΔH = 189.7 - 188.3 = 1.4 kcal/mol

N#Cc1cccc(C(=O)CF)c1 + chlorine (ClCl) -> hydrogen chloride (Cl) + N#Cc1cc(C(=O)CF)ccc1Cl
Broken: H-C in N#Cc1cccc(C(=O)CF)c1 114.7, Cl-Cl in chlorine (ClCl) 57.8
Formed: H-Cl in hydrogen chloride (Cl) 103.0, C-Cl in N#Cc1cc(C(=O)CF)ccc1Cl 96.7
ΔH = 172.5 - 199.7 = -27.2 kcal/mol